## Bond strengths, calculated (isolated molecules, 298.15 K, some bonds left out, ±0.03 eV)

### CS(=O)(=O)C1CN(S)CCO1

bond: radicals formed; bond dissociation enthalpy (eV)
N-S: CS(=O)(=O)C1C[N]CCO1 + [SH] (sulfanyl radical); 2.713
C-S: C[S](=O)=O + SN1C[CH]OCC1; 2.899
C-S: [CH3] (methyl radical) + O=[S](=O)C1CN(S)CCO1; 3.022
S-H: CS(=O)(=O)C1CN([S])CCO1 + [H] (hydrogen atom); 3.101
C-H: CS(=O)(=O)C1CN(S)[CH]CO1 + [H] (hydrogen atom); 4.126
C-H: CS(=O)(=O)[C]1CN(S)CCO1 + [H] (hydrogen atom); 4.137
C-H: CS(=O)(=O)C1CN(S)C[CH]O1 + [H] (hydrogen atom); 4.252
C-H: [CH2]S(=O)(=O)C1CN(S)CCO1 + [H] (hydrogen atom); 4.547

### Fc1ccc(C2CCC=C2C2CO2)cc1

C-H: Fc1ccc([C]2CCC=C2C2CO2)cc1 + [H] (hydrogen atom); 3.438
C-H: Fc1ccc(C2C[CH]C=C2C2CO2)cc1 + [H] (hydrogen atom); 3.677
C-C: Fc1cc[c]cc1 + [CH]1CCC=C1C1CO1; 3.905
C-H: Fc1ccc(C2CCC=C2[C]2CO2)cc1 + [H] (hydrogen atom); 4.094
C-H: Fc1ccc(C2[CH]CC=C2C2CO2)cc1 + [H] (hydrogen atom); 4.245
C-H: Fc1ccc(C2CCC=C2C2[CH]O2)cc1 + [H] (hydrogen atom); 4.468
C-H: Fc1c[c]c(C2CCC=C2C2CO2)cc1 + [H] (hydrogen atom); 4.896
C-C: Fc1ccc(C2[C]=CCC2)cc1 + [CH]1CO1; 4.903
C-H: Fc1ccc(C2CC[C]=C2C2CO2)cc1 + [H] (hydrogen atom); 4.947
C-H: Fc1[c]cc(C2CCC=C2C2CO2)cc1 + [H] (hydrogen atom); 4.978
C-F: [F] (fluorine atom) + [c]1ccc(C2CCC=C2C2CO2)cc1; 5.489

### C[Si](C)(C)c1cc[nH]n1

C-Si: [CH3] (methyl radical) + C[Si](C)c1cc[nH]n1; 3.978
C-H: [CH2][Si](C)(C)c1cc[nH]n1 + [H] (hydrogen atom); 4.402
N-H: C[Si](C)(C)C1=N[N]C=C1 + [H] (hydrogen atom); 4.647
C-Si: C[Si](C)C + [c]1cc[nH]n1; 4.733
C-H: C[Si](C)(C)c1c[c][nH]n1 + [H] (hydrogen atom); 5.163
C-H: C[Si](C)(C)c1[c]c[nH]n1 + [H] (hydrogen atom); 5.192

### Fc1ncnn1C(F)F

C-N: FC1=NC=N[N]1 + F[CH]F; 4.016
C-H: F[C](F)n1ncnc1F + [H] (hydrogen atom); 4.589
C-F: F[CH]n1ncnc1F + [F] (fluorine atom); 5.151
C-H: Fc1n[c]nn1C(F)F + [H] (hydrogen atom); 5.182
C-F: [F] (fluorine atom) + FC(F)n1[c]ncn1; 5.602

### CN=C(Cc1ccc(C)cc1)c1ccccc1

C-N: [CH3] (methyl radical) + Cc1ccc(CC(=[N])c2ccccc2)cc1; 3.160
C-C: CN=[C]c1ccccc1 + [CH2]c1ccc(C)cc1; 3.209
C-H: [CH2]N=C(Cc1ccc(C)cc1)c1ccccc1 + [H] (hydrogen atom); 3.609
C-H: CN=C([CH]c1ccc(C)cc1)c1ccccc1 + [H] (hydrogen atom); 3.660
C-H: [CH2]c1ccc(CC(=NC)c2ccccc2)cc1 + [H] (hydrogen atom); 3.875
C-C: [CH2]C(=NC)c1ccccc1 + Cc1cc[c]cc1; 4.041
C-C: CN=[C]Cc1ccc(C)cc1 + [c]1ccccc1 (phenyl radical); 4.401
C-C: CN=C(Cc1cc[c]cc1)c1ccccc1 + [CH3] (methyl radical); 4.487
C-H: CN=C(Cc1ccc(C)cc1)c1[c]cccc1 + [H] (hydrogen atom); 4.841
C-H: CN=C(Cc1[c]cc(C)cc1)c1ccccc1 + [H] (hydrogen atom); 4.871
C-H: CN=C(Cc1c[c]c(C)cc1)c1ccccc1 + [H] (hydrogen atom); 4.873
C-H: CN=C(Cc1ccc(C)cc1)c1c[c]ccc1 + [H] (hydrogen atom); 4.874
C-H: CN=C(Cc1ccc(C)cc1)c1cc[c]cc1 + [H] (hydrogen atom); 4.889

### CC(=O)Nc1ccc2cc(C=O)oc2c1

C-N: C[C]=O (acetyl radical) + [NH]c1ccc2cc(C=O)oc2c1; 3.542
C-C: [CH3] (methyl radical) + O=[C]Nc1ccc2cc(C=O)oc2c1; 3.833
C-H: CC(=O)Nc1ccc2cc([C]=O)oc2c1 + [H] (hydrogen atom); 3.966
N-H: CC(=O)[N]c1ccc2cc(C=O)oc2c1 + [H] (hydrogen atom); 4.117
C-H: [CH2]C(=O)Nc1ccc2cc(C=O)oc2c1 + [H] (hydrogen atom); 4.243
C-C: CC(=O)Nc1ccc2c[c]oc2c1 + [CH]=O (formyl radical); 4.588
C-N: CC([NH])=O + O=Cc1cc2cc[c]cc2o1; 4.783
C-H: CC(=O)Nc1[c]cc2cc(C=O)oc2c1 + [H] (hydrogen atom); 4.924
C-H: CC(=O)Nc1c[c]c2cc(C=O)oc2c1 + [H] (hydrogen atom); 4.941
C-H: CC(=O)Nc1[c]c2oc(C=O)cc2cc1 + [H] (hydrogen atom); 5.016
C-H: CC(=O)Nc1ccc2[c]c(C=O)oc2c1 + [H] (hydrogen atom); 5.244

### CP(CC(=O)OC[N+](=O)[O-])c1ccc(NN)cc1

N-N: CP(CC(=O)OC[N+](=O)[O-])c1ccc([NH])cc1 + [NH2] (amino radical); 2.384
C-P: C[P]c1ccc(NN)cc1 + [CH2]C(=O)OC[N+](=O)[O-]; 2.957
C-P: [CH3] (methyl radical) + NNc1ccc([P]CC(=O)OC[N+](=O)[O-])cc1; 3.202
N-H: CP(CC(=O)OC[N+](=O)[O-])c1ccc([N]N)cc1 + [H] (hydrogen atom); 3.292
N-H: CP(CC(=O)OC[N+](=O)[O-])c1ccc(N[NH])cc1 + [H] (hydrogen atom); 3.527
C-N: CP(CC(=O)OC[N+](=O)[O-])c1cc[c]cc1 + [NH]N; 3.695
C-O: CP(CC([O])=O)c1ccc(NN)cc1 + [CH2][N+](=O)[O-]; 3.846
C-P: C[P]CC(=O)OC[N+](=O)[O-] + NNc1cc[c]cc1; 3.847
C-H: CP([CH]C(=O)OC[N+](=O)[O-])c1ccc(NN)cc1 + [H] (hydrogen atom); 3.973
C-H: CP(CC(=O)O[CH][N+](=O)[O-])c1ccc(NN)cc1 + [H] (hydrogen atom); 4.065
C-C: [CH2]P(C)c1ccc(NN)cc1 + O=[C]OC[N+](=O)[O-]; 4.115
C-H: [CH2]P(CC(=O)OC[N+](=O)[O-])c1ccc(NN)cc1 + [H] (hydrogen atom); 4.248
C-O: CP(C[C]=O)c1ccc(NN)cc1 + [O]C[N+](=O)[O-]; 4.366
C-H: CP(CC(=O)OC[N+](=O)[O-])c1[c]cc(NN)cc1 + [H] (hydrogen atom); 4.851
C-H: CP(CC(=O)OC[N+](=O)[O-])c1c[c]c(NN)cc1 + [H] (hydrogen atom); 4.901